**Calculated reaction enthalpies from bond strengths (isolated molecules, 298.15 K, bond dissociation enthalpies in kcal/mol, ±0.5 kcal/mol)**

CSCNC(=O)CC(C)C + S → CS + CC(C)CC(=O)NCS: ΔH 3.3 kcal/mol
  broken: C-S in CSCNC(=O)CC(C)C 75.3, S-H in S 90.9
  formed: C-S in CS 74.4, S-H in CC(C)CC(=O)NCS 88.5